## Computed vibrations of CC(=O)Oc1ccnc(-c2ccc(F)cc2)n1, C12H9FN2O2 (gas phase, harmonic)

Frequencies (harmonic, cm-1): 26, 36, 59, 73, 91, 101, 153, 182, 245, 262, 335, 338, 350, 422, 423, 456, 506, 520, 558, 588, 592, 643, 652, 699, 736, 759, 808, 824, 837, 840, 871, 878, 970, 982, 997, 1004, 1009, 1032, 1034, 1071, 1108, 1116, 1132, 1173, 1226, 1248, 1265, 1279, 1314, 1319, 1348, 1410, 1424, 1444, 1479, 1484, 1487, 1555, 1602, 1630, 1645, 1657, 1830, 3068, 3144, 3185, 3186, 3210, 3211, 3224, 3225, 3254
Zero-point energy: 5.198 eV
Entropy at 298.15 K (vibrations below 60 cm^-1 counted as 60): 506.8 J/(mol K)
Rotational constants (GHz): 1.266, 0.203, 0.178